Electron affinities of radicals, calculated (gas phase, 298.15 K, ±2 kJ/mol)

radical: anion, electron affinity (kJ/mol)
N[C](C=O)NC(=O)c1ccccc1: N[C-](C=O)NC(=O)c1ccccc1, 141
NC(=O)[CH]NC(=O)c1ccccc1: NC(=O)[CH-]NC(=O)c1ccccc1, 163
[NH]C(CO)NC(=O)c1ccccc1: [NH-]C(CO)NC(=O)c1ccccc1, 195
[NH]C(C=O)NC(=O)c1ccccc1: [NH-]C(C=O)NC(=O)c1ccccc1, 209
NC(CO)[N]C(=O)c1ccccc1: NC(CO)[N-]C(=O)c1ccccc1, 323
NC(F)[N]C(=O)c1ccccc1: NC(F)[N-]C(=O)c1ccccc1, 331
NC(C=O)[N]C(=O)c1ccccc1: NC(C=O)[N-]C(=O)c1ccccc1, 331
NC(=O)C[N]C(=O)c1ccccc1: NC(=O)C[N-]C(=O)c1ccccc1, 333
[NH]C(=O)CNC(=O)c1ccccc1: [NH-]C(=O)CNC(=O)c1ccccc1, 337